A distorted molecule: calculated positions (Å) and forces (eV/Å, ±0.009); atoms in the order of the SMILES, hydrogens last

# C=C[C@@H](N=C=O)c1ccc(C)cc1

Energy above the relaxed shape: 3.00 eV

atom x y z Fx Fy Fz
C1 -1.90 -2.86 -1.70 -2.25 6.15 4.59
C2 -1.42 -1.61 -1.89 -1.67 -2.76 1.64
C3 -1.70 -0.37 -1.11 1.51 -0.24 -0.09
N4 -2.73 -0.63 -0.15 -0.09 0.18 -0.08
C5 -2.77 -0.31 1.00 -2.69 1.47 8.94
O6 -3.05 -0.06 2.27 1.99 -1.50 -8.04
C7 -0.41 0.12 -0.38 -2.22 0.63 -1.74
C8 -0.04 1.46 -0.50 -1.48 -0.37 -2.48
C9 1.13 1.92 0.06 -3.44 7.59 -4.59
C10 1.84 1.22 0.82 5.31 -5.40 5.89
C11 3.08 1.71 1.65 1.53 -0.90 -7.05
C12 1.50 -0.14 0.97 0.21 -2.23 1.38
C13 0.35 -0.73 0.37 2.94 2.47 1.22
H14 -1.74 -3.63 -2.27 1.23 -4.04 -3.05
H15 -2.62 -2.92 -0.86 0.36 -0.56 -0.66
H16 -0.71 -1.61 -2.60 2.48 1.06 -2.65
H17 -2.05 0.36 -1.84 0.03 0.32 0.30
H18 -0.62 2.07 -1.29 0.84 -0.62 1.51
H19 1.39 3.03 -0.16 -0.35 -1.91 0.53
H20 2.83 2.01 2.56 -1.16 1.06 4.43
H21 3.43 2.65 1.07 -0.05 -1.42 1.07
H22 3.88 0.90 1.62 -1.15 1.40 0.30
H23 2.12 -0.87 1.64 -1.04 1.70 -1.34
H24 0.23 -1.73 0.58 -0.85 -2.05 -0.04

Bond to hydrogen, length, relaxed length, force on H away from its neighbour:
C1–H14 0.97 1.08 5.20
C1–H15 1.11 1.07 -0.70
C2–H16 1.00 1.09 3.63
C3–H17 1.09 1.09 0.00
C8–H18 1.15 1.08 -1.78
C9–H19 1.16 1.08 -2.00
C11–H20 0.99 1.10 4.68
C11–H21 1.16 1.09 -1.70
C11–H22 1.14 1.08 -1.81
C12–H23 1.17 1.07 -2.38
C13–H24 1.03 1.08 2.08